# Geometry and vibrations of CC(C)(C)[C@H]1CCC[C@H]2OC[C@H]2C1, C12H22O, computed (isolated molecules, Å, at the energy minimum)

35
CC(C)(C)[C@H]1CCC[C@H]2OC[C@H]2C1 C12H22O
C -2.5751 -1.5560 -0.6520
C -1.7039 -0.9083 0.4277
C -1.4466 -1.9780 1.4927
C -2.4787 0.2502 1.0564
C -0.3480 -0.4332 -0.1677
C -0.5154 0.4084 -1.4380
C 0.7643 0.7350 -2.2100
C 1.7671 1.6251 -1.4768
C 2.6530 0.8288 -0.5522
O 3.4542 1.6655 0.3148
C 2.9280 1.0198 1.4924
C 2.0040 0.1240 0.6563
C 0.5149 0.3059 0.8687
H -2.9646 -0.8265 -1.3600
H -3.4295 -2.0519 -0.1893
H -2.0123 -2.3082 -1.2092
H -0.9284 -2.8356 1.0596
H -0.8502 -1.6075 2.3250
H -2.3937 -2.3311 1.9025
H -1.9296 0.7004 1.8834
H -2.6930 1.0300 0.3251
H -3.4321 -0.1078 1.4475
H 0.1864 -1.3503 -0.4524
H -1.1770 -0.1136 -2.1285
H -1.0130 1.3484 -1.1793
H 1.2570 -0.1969 -2.5079
H 0.4695 1.2283 -3.1376
H 2.4090 2.1411 -2.1931
H 1.2482 2.3987 -0.9074
H 3.2966 0.1679 -1.1408
H 2.4180 1.7304 2.1460
H 3.7109 0.5063 2.0516
H 2.2554 -0.9346 0.7157
H 0.2676 1.3711 0.8609
H 0.2869 -0.0456 1.8758

Harmonic vibrations (cm^-1): 28, 60, 113, 158, 183, 215, 232, 254, 270, 284, 304, 327, 343, 362, 392, 421, 438, 466, 502, 518, 545, 746, 764, 800, 845, 859, 903, 911, 921, 945, 950, 959, 964, 986, 1026, 1029, 1037, 1042, 1056, 1079, 1096, 1108, 1134, 1165, 1180, 1204, 1211, 1237, 1247, 1262, 1269, 1280, 1293, 1308, 1325, 1341, 1350, 1365, 1381, 1390, 1401, 1403, 1406, 1411, 1415, 1430, 1483, 1486, 1492, 1493, 1496, 1499, 1512, 1516, 1520, 1528, 1530, 2974, 3009, 3017, 3022, 3024, 3028, 3029, 3032, 3034, 3042, 3067, 3071, 3080, 3085, 3089, 3093, 3094, 3100, 3104, 3111, 3116, 3118
Zero-point energy: 848 kJ/mol
Entropy at 298.15 K (vibrations below 60 cm^-1 counted as 60): 469.4 J/(mol K)
Rotational constants (GHz): 1.415, 0.506, 0.423